Calculated bonds broken and formed (gas phase, 298.15 K, bond dissociation enthalpies in kJ/mol, from a machine-learned potential, ±2 kJ/mol)

CC1CCN(S)C(=O)C1 + CCl (chloromethane) → C (methane) + CC1(Cl)CCN(S)C(=O)C1; broken H-C in CC1CCN(S)C(=O)C1 407.5, C-Cl in CCl (chloromethane) 349.7; formed H-C in C (methane) 438.0, C-Cl in CC1(Cl)CCN(S)C(=O)C1 354.4; ΔH 757.2 - 792.4 = -35.2 kJ/mol

CC1CCNC(=O)C1 + Br (hydrogen bromide) → CBr (bromomethane) + O=C1CCCCN1; broken C-C in CC1CCNC(=O)C1 373.5, Br-H in Br (hydrogen bromide) 364.7; formed C-Br in CBr (bromomethane) 293.5, C-H in O=C1CCCCN1 413.9; ΔH 738.2 - 707.4 = 30.8 kJ/mol

CN1CCC(S)CC1=O + N (ammonia) → NCN1CCC(S)CC1=O + [H][H] (hydrogen); broken C-H in CN1CCC(S)CC1=O 391.9, N-H in N (ammonia) 448.6; formed C-N in NCN1CCC(S)CC1=O 345.1, H-H in [H][H] (hydrogen) 435.4; ΔH 840.5 - 780.5 = 60.0 kJ/mol